Conformers (computed, isolated molecules, atoms numbered as in the SMILES, hydrogens last, ±0.4 kJ/mol)

Cc1c(O)cc2c(c1[Si](C)(C)C)[C@@H]1C[C@H](P(C)C)[C@H]1CC2

{"conformer": "1", "shape": "C2-C3-O4-H25 179°; C7-C8-Si9-C10 -32°; C14-C15-P16-C17 78°", "delta_e_kj_per_mol": 0.00}
{"conformer": "2", "shape": "C2-C3-O4-H25 -6°; C7-C8-Si9-C10 -32°; C14-C15-P16-C17 80°", "delta_e_kj_per_mol": 1.31}
{"conformer": "3", "shape": "C2-C3-O4-H25 180°; C7-C8-Si9-C10 -33°; C14-C15-P16-C17 -43°", "delta_e_kj_per_mol": 1.87}
{"conformer": "4", "shape": "C2-C3-O4-H25 178°; C7-C8-Si9-C10 93°; C14-C15-P16-C17 -168°", "delta_e_kj_per_mol": 2.36}

Cc1c(O)cccc1C(=O)OC=O

{"conformer": "1", "shape": "C2-C3-O4-H17 -180°; C7-C8-C9-O10 -179°; C8-C9-O11-C12 -179°; C9-O11-C12-O13 180°", "delta_e_kj_per_mol": 0.00}
{"conformer": "2", "shape": "C2-C3-O4-H17 -4°; C7-C8-C9-O10 -157°; C8-C9-O11-C12 -171°; C9-O11-C12-O13 -177°", "delta_e_kj_per_mol": 0.74}
{"conformer": "3", "shape": "C2-C3-O4-H17 6°; C7-C8-C9-O10 -30°; C8-C9-O11-C12 179°; C9-O11-C12-O13 179°", "delta_e_kj_per_mol": 6.12}
{"conformer": "4", "shape": "C2-C3-O4-H17 -179°; C7-C8-C9-O10 148°; C8-C9-O11-C12 -78°; C9-O11-C12-O13 -2°", "delta_e_kj_per_mol": 13.99}
{"conformer": "5", "shape": "C2-C3-O4-H17 -179°; C7-C8-C9-O10 -36°; C8-C9-O11-C12 -57°; C9-O11-C12-O13 -7°", "delta_e_kj_per_mol": 19.49}

Cc1c(O)cccc1C(C)C

{"conformer": "1", "shape": "C2-C3-O4-H15 -180°; C7-C8-C9-C10 63°", "delta_e_kj_per_mol": 0.00}
{"conformer": "2", "shape": "C2-C3-O4-H15 0°; C7-C8-C9-C10 23°", "delta_e_kj_per_mol": 1.07}
{"conformer": "3", "shape": "C2-C3-O4-H15 180°; C7-C8-C9-C10 113°", "delta_e_kj_per_mol": 7.15}
{"conformer": "4", "shape": "C2-C3-O4-H15 0°; C7-C8-C9-C10 115°", "delta_e_kj_per_mol": 8.56}

Cc1c(O)ccnc1N

{"conformer": "1", "shape": "C2-C3-O4-H13 -180°; N7-C8-N9-H16 17°", "delta_e_kj_per_mol": 0.00}
{"conformer": "2", "shape": "C2-C3-O4-H13 -4°; N7-C8-N9-H16 -14°", "delta_e_kj_per_mol": 4.64}

Cc1c(O)nnc(NN)c1C

{"conformer": "1", "shape": "C2-C3-O4-H15 180°; N6-C7-N8-N9 13°; C7-N8-N9-H17 24°", "delta_e_kj_per_mol": 0.00}
{"conformer": "2", "shape": "C2-C3-O4-H15 180°; N6-C7-N8-N9 -121°; C7-N8-N9-H17 84°", "delta_e_kj_per_mol": 7.95}
{"conformer": "3", "shape": "C2-C3-O4-H15 -180°; N6-C7-N8-N9 114°; C7-N8-N9-H17 -29°", "delta_e_kj_per_mol": 12.36}

Cc1c(O)nnnc1N(C)c1ccc2cc(C(=O)O)ccc2c1

{"conformer": "1", "shape": "C2-C3-O4-H27 178°; N7-C8-N9-C10 10°; C8-N9-C11-C12 -147°; C15-C16-C17-O18 -179°; C16-C17-O19-H34 -180°", "delta_e_kj_per_mol": 0.00}
{"conformer": "2", "shape": "C2-C3-O4-H27 -178°; N7-C8-N9-C10 -10°; C8-N9-C11-C12 146°; C15-C16-C17-O18 0°; C16-C17-O19-H34 -180°", "delta_e_kj_per_mol": 0.61}
{"conformer": "3", "shape": "C2-C3-O4-H27 178°; N7-C8-N9-C10 9°; C8-N9-C11-C12 38°; C15-C16-C17-O18 -180°; C16-C17-O19-H34 -180°", "delta_e_kj_per_mol": 2.74}
{"conformer": "4", "shape": "C2-C3-O4-H27 178°; N7-C8-N9-C10 9°; C8-N9-C11-C12 37°; C15-C16-C17-O18 0°; C16-C17-O19-H34 180°", "delta_e_kj_per_mol": 3.65}